Conformers (computed, isolated molecules, atoms numbered as in the SMILES, hydrogens last, from a machine-learned potential, ±0.1 kcal/mol)

COC(=O)[C@]1(/N=N/[C@H]2CCNN2)CCO1:

conformer	shape	ΔE (kcal/mol)
1	C1-O2-C3-O4 -1°; O2-C3-C5-N6 -157°; C3-C5-N6-N7 -98°; N6-N7-C8-C9 -115°	0.00
2	C1-O2-C3-O4 -3°; O2-C3-C5-N6 -71°; C3-C5-N6-N7 -18°; N6-N7-C8-C9 128°	0.39
3	C1-O2-C3-O4 1°; O2-C3-C5-N6 -53°; C3-C5-N6-N7 125°; N6-N7-C8-C9 -123°	0.59
4	C1-O2-C3-O4 1°; O2-C3-C5-N6 -55°; C3-C5-N6-N7 127°; N6-N7-C8-C9 121°	0.75
5	C1-O2-C3-O4 1°; O2-C3-C5-N6 -57°; C3-C5-N6-N7 134°; N6-N7-C8-C9 126°	0.76

COC(=O)[C@]1(/N=N/c2nccs2)c2ncnnc2CC[C@H]1N(C)C:

conformer	shape	ΔE (kcal/mol)
1	C1-O2-C3-O4 -1°; O2-C3-C5-N6 9°; C3-C5-N6-N7 -142°; N6-N7-C8-N9 176°; C20-C21-N22-C23 55°	0.00
2	C1-O2-C3-O4 -1°; O2-C3-C5-N6 10°; C3-C5-N6-N7 -140°; N6-N7-C8-N9 10°; C20-C21-N22-C23 -171°	3.21
3	C1-O2-C3-O4 1°; O2-C3-C5-N6 -172°; C3-C5-N6-N7 -130°; N6-N7-C8-N9 22°; C20-C21-N22-C23 -87°	3.30
4	C1-O2-C3-O4 2°; O2-C3-C5-N6 -176°; C3-C5-N6-N7 -139°; N6-N7-C8-N9 13°; C20-C21-N22-C23 57°	4.17

COC(=O)C1(NC(=O)[C@H]2C[C@H]([N+](=O)[O-])CC[C@H]2Cl)CCCCCC1:

conformer	shape	ΔE (kcal/mol)
1	C1-O2-C3-O4 7°; O2-C3-C5-N6 38°; C3-C5-N6-C7 49°; C5-N6-C7-O8 3°; N6-C7-C9-C10 4°; C7 on C9 equatorial; N12 on C11 axial; Cl18 on C17 axial	0.00
2	C1-O2-C3-O4 6°; O2-C3-C5-N6 37°; C3-C5-N6-C7 51°; C5-N6-C7-O8 3°; N6-C7-C9-C10 6°; C7 on C9 equatorial; N12 on C11 axial; Cl18 on C17 axial	0.28
3	C1-O2-C3-O4 1°; O2-C3-C5-N6 179°; C3-C5-N6-C7 -148°; C5-N6-C7-O8 -16°; N6-C7-C9-C10 171°; C7 on C9 equatorial; N12 on C11 axial; Cl18 on C17 axial; hydrogen bond N6-H···O4 2.02 Å	2.21
4	C1-O2-C3-O4 0°; O2-C3-C5-N6 -179°; C3-C5-N6-C7 154°; C5-N6-C7-O8 10°; N6-C7-C9-C10 2°; C7 on C9 equatorial; N12 on C11 axial; Cl18 on C17 axial; hydrogen bond N6-H···O4 2.00 Å	2.32
5	C1-O2-C3-O4 5°; O2-C3-C5-N6 37°; C3-C5-N6-C7 53°; C5-N6-C7-O8 -5°; N6-C7-C9-C10 176°	3.17